Distorted molecules, calculated positions (Å) and forces (eV/Å, ±0.009). Atoms in the order of the SMILES, hydrogens last

# C=Cc1cccc(OC)c1

Energy above the relaxed shape: 6.63 eV

C1: at (0.35, 2.10, 2.09); force (0.70, 3.67, 2.60)
C2: at (0.44, 2.34, 0.77); force (-2.07, -8.33, 5.20)
C3: at (0.21, 1.25, -0.09); force (-0.78, -4.23, -0.72)
C4: at (0.36, 1.32, -1.45); force (0.14, 5.40, -0.16)
C5: at (0.09, 0.38, -2.37); force (2.15, 1.86, -6.96)
C6: at (-0.10, -0.88, -2.07); force (-0.62, -3.65, 1.85)
C7: at (-0.20, -1.20, -0.70); force (-0.01, 6.72, 2.70)
O8: at (-0.54, -2.38, -0.44); force (-1.52, -6.56, 2.82)
C9: at (-0.67, -2.97, 1.05); force (7.52, 25.19, -0.76)
C10: at (-0.17, -0.09, 0.35); force (1.32, -2.12, -1.61)
H11: at (0.06, 1.18, 2.62); force (0.23, 0.40, -0.63)
H12: at (0.57, 3.06, 2.86); force (-0.66, -2.71, -2.07)
H13: at (0.64, 3.20, 0.48); force (1.99, 8.01, -3.11)
H14: at (0.57, 2.39, -1.79); force (-0.10, -1.51, 0.06)
H15: at (0.36, 0.64, -3.73); force (-1.07, -0.60, 4.45)
H16: at (-0.16, -1.78, -2.67); force (-0.06, 0.44, -0.73)
H17: at (-1.36, -2.27, 1.52); force (-0.68, -0.68, -0.20)
H18: at (0.35, -2.43, 1.52); force (-2.18, -2.73, -0.95)
H19: at (-0.85, -3.77, 1.04); force (-3.84, -19.45, -0.56)
H20: at (-0.08, -0.46, 1.41); force (-0.46, 0.84, -1.22)

Bond to hydrogen, length, relaxed length, force on H away from its neighbour:
C1–H11 1.10 1.08 -0.70
C1–H12 1.25 1.08 -3.47
C2–H13 0.93 1.08 8.81
C4–H14 1.14 1.08 -1.45
C5–H15 1.41 1.08 -4.61
C6–H16 1.08 1.08 0.04
C9–H17 1.09 1.09 -0.09
C9–H18 1.25 1.09 -3.33
C9–H19 0.82 1.08 19.82
C10–H20 1.13 1.08 -1.46

# CC[C@H]1C=CCC[C@@H]1S(C)(=O)=O

Energy above the relaxed shape: 7.14 eV

C1: at (2.07, -1.80, 0.64); force (-0.40, -0.94, -3.23)
C2: at (2.02, -0.33, 0.46); force (0.50, 1.74, -8.46)
C3: at (0.68, 0.14, -0.50); force (3.23, 4.01, 8.31)
C4: at (0.70, -0.36, -1.72); force (-1.03, -4.84, -12.65)
C5: at (-0.40, -0.92, -2.54); force (0.97, 4.80, 11.55)
C6: at (-1.79, -0.81, -1.69); force (3.59, 11.03, -8.03)
C7: at (-1.82, 0.24, -0.72); force (-0.65, -1.12, 7.08)
C8: at (-0.45, -0.13, 0.33); force (-5.22, 1.59, -1.30)
S9: at (-0.67, 0.71, 1.88); force (-4.94, -4.98, 3.50)
C10: at (-0.46, 2.34, 1.66); force (0.57, 4.17, 0.53)
O11: at (0.29, 0.24, 2.85); force (0.25, 0.41, -0.63)
O12: at (-2.14, 0.41, 2.31); force (4.38, 1.42, -1.78)
H13: at (3.03, -2.02, 0.96); force (1.54, -0.83, 0.79)
H14: at (1.89, -2.46, -0.39); force (0.15, 2.00, 2.65)
H15: at (1.36, -2.00, 1.38); force (-1.15, -1.19, 1.25)
H16: at (2.17, 0.33, 1.22); force (0.10, 1.00, 2.16)
H17: at (2.76, 0.04, -0.46); force (-0.86, -1.13, 2.64)
H18: at (0.68, 1.28, -0.47); force (0.81, -0.83, -0.58)
H19: at (1.64, -0.35, -2.48); force (-1.59, 0.29, 2.55)
H20: at (-0.24, -1.23, -3.43); force (0.62, -2.01, -5.52)
H21: at (-2.49, -0.25, -2.43); force (0.61, -1.74, 0.32)
H22: at (-2.06, -1.67, -1.61); force (-3.98, -10.09, 2.34)
H23: at (-2.87, 0.06, 0.00); force (3.15, 0.92, -2.00)
H24: at (-1.70, 1.31, -0.98); force (-0.17, -0.82, -0.51)
H25: at (-0.58, -1.14, 0.61); force (-0.27, -1.46, 0.45)
H26: at (-1.10, 2.67, 0.81); force (0.45, 0.03, 0.85)
H27: at (0.64, 2.51, 1.43); force (-1.24, 0.01, 0.27)
H28: at (-0.74, 2.90, 2.69); force (0.57, -1.43, -2.54)

Bond to hydrogen, length, relaxed length, force on H away from its neighbour:
C1–H13 1.04 1.08 1.85
C1–H14 1.24 1.10 -3.30
C1–H15 1.04 1.09 1.89
C2–H16 1.02 1.09 2.28
C2–H17 1.24 1.09 -2.82
C3–H18 1.14 1.10 -0.84
C4–H19 1.21 1.09 -2.84
C5–H20 0.96 1.07 5.89
C6–H21 1.16 1.10 -1.41
C6–H22 0.90 1.09 10.98
C7–H23 1.29 1.10 -3.82
C7–H24 1.11 1.09 -0.69
C8–H25 1.06 1.09 1.55
C10–H26 1.11 1.08 -0.90
C10–H27 1.14 1.09 -1.25
C10–H28 1.21 1.09 -2.97